**Bond lengths and angles, calculated (isolated molecules, atoms numbered as in the SMILES, hydrogens last)**

CN(C)C[Si](C)(C)[C@H]1CCOCCCN1:

bond: length (Å)
C1-N2: 1.454
N2-C3: 1.453
N2-C4: 1.465
C4-Si5: 1.895
Si5-C6: 1.868
Si5-C7: 1.872
Si5-C8: 1.888
C8-C9: 1.532
C9-C10: 1.526
C10-O11: 1.419
O11-C12: 1.414
C12-C13: 1.525
C13-C14: 1.528
C14-N15: 1.463
N15-C8: 1.464
C1-H16: 1.089
C1-H17: 1.089
C1-H18: 1.101
C3-H19: 1.087
C3-H20: 1.101
C3-H21: 1.089
C4-H22: 1.107
C4-H23: 1.096
C6-H24: 1.092
C6-H25: 1.089
C6-H26: 1.091
C7-H27: 1.091
C7-H28: 1.090
C7-H29: 1.092
C8-H30: 1.095
C9-H31: 1.095
C9-H32: 1.094
C10-H33: 1.092
C10-H34: 1.091
C12-H35: 1.090
C12-H36: 1.097
C13-H37: 1.091
C13-H38: 1.093
C14-H39: 1.091
C14-H40: 1.098
N15-H41: 1.015

angle: value (degrees)
C1-N2-C3: 109.5
C1-N2-C4: 110.2
C3-N2-C4: 110.9
N2-C4-Si5: 117.6
C4-Si5-C6: 114.0
C4-Si5-C7: 105.1
C4-Si5-C8: 108.3
C6-Si5-C7: 108.4
C6-Si5-C8: 109.7
C7-Si5-C8: 111.2
Si5-C8-C9: 112.7
Si5-C8-N15: 105.5
C9-C8-N15: 117.9
C8-C9-C10: 114.7

O=C1C[C@H](Cl)CCN1F:

bond: length (Å)
O1=C2: 1.202
C2-C3: 1.518
C3-C4: 1.518
C4-Cl5: 1.797
C4-C6: 1.517
C6-C7: 1.518
C7-N8: 1.459
N8-F9: 1.393
N8-C2: 1.399
C3-H10: 1.086
C3-H11: 1.093
C4-H12: 1.086
C6-H13: 1.088
C6-H14: 1.092
C7-H15: 1.087
C7-H16: 1.091

angle: value (degrees)
O1-C2-C3: 123.8
O1-C2-N8: 123.5
C3-C2-N8: 112.3
C2-C3-C4: 113.3
C3-C4-Cl5: 109.3
C3-C4-C6: 110.6
Cl5-C4-C6: 109.8
C4-C6-C7: 111.2
C6-C7-N8: 108.8
C7-N8-F9: 107.5
C7-N8-C2: 120.2
F9-N8-C2: 110.4

C/C=C/COC:

bond: length (Å)
C1-C2: 1.495
C2=C3: 1.333
C3-C4: 1.496
C4-O5: 1.417
O5-C6: 1.410
C1-H7: 1.090
C1-H8: 1.090
C1-H9: 1.088
C2-H10: 1.086
C3-H11: 1.086
C4-H12: 1.089
C4-H13: 1.097
C6-H14: 1.086
C6-H15: 1.095
C6-H16: 1.092

angle: value (degrees)
C1-C2-C3: 124.8
C2-C3-C4: 123.9
C3-C4-O5: 112.8
C4-O5-C6: 112.3

C/C=C\COC:

bond: length (Å)
C1-C2: 1.497
C2=C3: 1.336
C3-C4: 1.498
C4-O5: 1.419
O5-C6: 1.410
C1-H7: 1.091
C1-H8: 1.086
C1-H9: 1.090
C2-H10: 1.085
C3-H11: 1.084
C4-H12: 1.089
C4-H13: 1.094
C6-H14: 1.095
C6-H15: 1.086
C6-H16: 1.093

angle: value (degrees)
C1-C2-C3: 127.5
C2-C3-C4: 127.2
C3-C4-O5: 112.0
C4-O5-C6: 112.0

CC#C[C@H]1CC[C@H]1CN:

bond: length (Å)
C1-C2: 1.460
C2#C3: 1.208
C3-C4: 1.455
C4-C5: 1.550
C5-C6: 1.542
C6-C7: 1.547
C7-C8: 1.521
C8-N9: 1.458
C7-C4: 1.563
C1-H10: 1.089
C1-H11: 1.088
C1-H12: 1.088
C4-H13: 1.090
C5-H14: 1.088
C5-H15: 1.087
C6-H16: 1.088
C6-H17: 1.089
C7-H18: 1.091
C8-H19: 1.092
C8-H20: 1.092
N9-H21: 1.012
N9-H22: 1.012

angle: value (degrees)
C1-C2-C3: 179.7
C2-C3-C4: 178.1
C3-C4-C5: 118.1
C3-C4-C7: 120.1
C5-C4-C7: 88.2
C4-C5-C6: 88.6
C5-C6-C7: 89.1
C6-C7-C8: 112.9
C6-C7-C4: 88.0
C8-C7-C4: 114.6
C7-C8-N9: 115.7

N#C[C@](N)(F)C[N+](=O)[O-]:

bond: length (Å)
N1#C2: 1.155
C2-C3: 1.480
C3-N4: 1.402
C3-F5: 1.402
C3-C6: 1.528
C6-N7: 1.495
N7=O8: 1.215
N7-O9: 1.224
N4-H10: 1.009
N4-H11: 1.010
C6-H12: 1.083
C6-H13: 1.086

angle: value (degrees)
N1-C2-C3: 178.4
C2-C3-N4: 109.5
C2-C3-F5: 106.0
C2-C3-C6: 108.0
N4-C3-F5: 113.7
N4-C3-C6: 113.4
F5-C3-C6: 105.8
C3-C6-N7: 111.2
C6-N7-O8: 117.0
C6-N7-O9: 117.4
O8-N7-O9: 125.6